Conformers of NS(=O)(=O)[C@]1(/C=N\O)CCCCCCO1 (calculated, isolated molecules, atoms numbered as in the SMILES, hydrogens last, ±0.4 kJ/mol)

conformer,shape,relative energy (kJ/mol)
1,H16-N1-S2-O3 55°; N1-S2-C5-C6 -56°; S2-C5-C6-N7 -80°; C6-N7-O8-H19 177°,0.00
2,H16-N1-S2-O3 -170°; N1-S2-C5-C6 -63°; S2-C5-C6-N7 88°; C6-N7-O8-H19 178°,6.20
3,H16-N1-S2-O3 -174°; N1-S2-C5-C6 -68°; S2-C5-C6-N7 89°; C6-N7-O8-H19 177°,7.33
4,H16-N1-S2-O3 -174°; N1-S2-C5-C6 68°; S2-C5-C6-N7 -84°; C6-N7-O8-H19 -176°,8.38
5,H16-N1-S2-O3 14°; N1-S2-C5-C6 -60°; S2-C5-C6-N7 147°; C6-N7-O8-H19 -179°,14.00